Proton affinities of CCN1CCSC1(O)C#Cc1coc(C(F)OC)c1F (computed, isolated molecules, 298.15 K, machine-learned potential, ±3 kJ/mol)

ion formed: atom | proton affinity (kJ/mol)
CC[NH+]1CCSC1(O)C#Cc1coc(C(F)OC)c1F: N | 946
CCN1CCSC1(O)C#Cc1coc(C(F)[OH+]C)c1F: O | 780